# Computed conformers (isolated molecules, atoms numbered as in the SMILES, hydrogens last, ±0.4 kJ/mol)

## COc1cccc2cnnnc12

conformer: shape; relative energy (kJ/mol)
- 1: C1-O2-C3-C4 0°; 0.0
- 2: C1-O2-C3-C4 -180°; 6.2

## COc1cccc2ncsc12

- 1: C1-O2-C3-C4 0°; 0.0
- 2: C1-O2-C3-C4 -85°; 14.1

## COc1ccccc1B(O)O

conformer: shape | relative energy (kJ/mol)
- 1: C1-O2-C3-C4 -1°; C7-C8-B9-O10 -180°; C8-B9-O10-H19 0°; C8-B9-O11-H20 180° | 0.0
- 2: C1-O2-C3-C4 0°; C7-C8-B9-O10 -5°; C8-B9-O10-H19 179°; C8-B9-O11-H20 -179° | 37.1

## COc1ccccc1C#CC1NCCN1

conformer: shape; relative energy (kJ/mol)
- 1: C1-O2-C3-C4 1°; 0.0
- 2: C1-O2-C3-C4 -1°; 6.7
- 3: C1-O2-C3-C4 105°; 7.3
- 4: C1-O2-C3-C4 -107°; 13.9
- 5: C1-O2-C3-C4 -105°; 14.2